**Dissociation curves, computed (gas phase, molecules kept rigid in the shapes that they have in contact, zero with the same shapes far apart, machine-learned potential, ±0.004 eV)**

**O=C/C=C/F and ethanol (CCO), O···H**

distance (Å): energy (eV)
1.55: -0.108
1.75: -0.270
1.95: -0.306
2.15: -0.288
2.35: -0.250
2.65: -0.190
2.95: -0.139
3.45: -0.083
3.95: -0.051
4.95: -0.022
5.95: -0.011
7.95: -0.004

**ClC1=CCCC1 and ethylene oxide (C1CO1), Cl···C**

3.39: -0.095
3.59: -0.167
3.79: -0.183
3.99: -0.175
4.19: -0.155
4.49: -0.123
4.79: -0.094
5.29: -0.059
5.79: -0.038
6.79: -0.017
7.79: -0.009
9.79: -0.004

**hydrogen bromide (Br) and urea (NC(N)=O), Br···O**

2.70: -0.152
2.90: -0.388
3.10: -0.437
3.30: -0.410
3.50: -0.355
3.80: -0.266
4.10: -0.190
4.60: -0.107
5.10: -0.061
6.10: -0.023
7.10: -0.011
9.10: -0.003

**N/C=C/F and formaldehyde (C=O), N···O**

2.71: -0.060
2.91: -0.161
3.11: -0.183
3.31: -0.172
3.51: -0.149
3.81: -0.114
4.11: -0.084
4.61: -0.052
5.11: -0.034
6.11: -0.016
7.11: -0.009
9.11: -0.004

**NS(=O)(=O)CO and benzonitrile (N#Cc1ccccc1), H···N**

1.63: -0.176
1.83: -0.353
2.03: -0.392
2.23: -0.371
2.43: -0.328
2.73: -0.257
3.03: -0.198
3.53: -0.129
4.03: -0.086
5.03: -0.044
6.03: -0.025
8.03: -0.011

**carbon dioxide (O=C=O) and urea (NC(N)=O), C···O**

2.35: -0.073
2.55: -0.195
2.75: -0.222
2.95: -0.208
3.15: -0.178
3.45: -0.132
3.75: -0.095
4.25: -0.054
4.75: -0.032
5.75: -0.013
6.75: -0.006
8.75: -0.002